Geometry, computed (isolated molecules, Å, at the energy minimum):

34
C13H17N3O
H -1.838 0.970 1.244
C -0.480 1.186 2.933
C -2.359 -2.051 -0.756
C -1.286 -2.723 -0.156
H 1.688 -1.602 0.300
C -0.165 1.476 -1.439
N -0.624 -0.723 -0.492
H 0.033 -0.778 2.128
C -1.894 -0.769 -0.958
C 2.383 -0.256 -3.242
H 2.339 0.836 -0.899
C 1.745 -0.746 -2.181
H -1.119 1.905 -1.137
H -3.330 -2.436 -1.007
O 2.309 -0.872 0.157
H 0.060 2.004 3.406
H -2.368 0.088 -1.398
H 1.489 0.099 2.647
C 1.722 -0.064 -0.843
C 0.492 0.202 2.234
C -0.992 1.596 1.531
C -1.448 0.641 3.872
N -2.229 0.187 4.595
H 1.225 -1.695 -2.244
H -1.221 -3.748 0.166
H 1.084 1.832 0.934
H -0.255 1.069 -2.443
H 2.393 -0.780 -4.187
H 2.920 0.682 -3.190
H 0.567 2.283 -1.460
C 0.328 1.042 0.949
C 0.303 0.417 -0.448
N -0.239 -1.918 0.007
H -1.237 2.644 1.375
SMILES: C=C[C@H](O)[C@](C)([C@@H]1C[C@H](C#N)C1)n1cccn1

34
C13H17N3O
N -0.162 -1.281 -0.725
H 0.189 -1.810 -3.816
C -2.547 2.661 -1.353
C -1.236 -2.086 -0.905
H -1.497 3.203 0.365
H -1.885 -2.362 -0.095
H 3.460 1.252 2.996
C 3.066 0.998 2.022
H -0.278 1.235 -1.639
C 0.269 -0.571 0.494
C -0.210 1.789 -0.705
H 0.156 -2.333 1.760
C -0.160 -1.798 -2.798
N 0.504 -1.093 -1.886
H -1.986 -3.080 -2.719
H 0.139 1.351 1.387
C 1.826 -0.554 0.510
C -1.269 -2.443 -2.235
C 2.375 -0.124 1.839
C -1.826 1.044 0.510
H -1.351 -1.408 1.671
H 3.261 1.667 1.197
N -3.302 2.880 -2.203
C -0.267 -1.330 1.703
H -0.011 -0.788 2.610
H -2.315 0.299 -0.118
C -0.293 0.851 0.518
H 2.140 -1.593 0.332
C -1.597 2.345 -0.298
H 2.214 -0.799 2.670
O 2.348 0.294 -0.482
H 0.619 2.486 -0.751
H 1.975 -0.032 -1.316
H -2.349 1.130 1.459
SMILES: C=C[C@H](O)[C@@](C)([C@@H]1C[C@H](C#N)C1)n1cccn1

34
C13H17N3O
C -0.392 0.085 0.639
N 3.395 -2.996 -1.584
C -0.211 3.688 0.071
N -0.458 1.504 0.236
C 2.161 -0.123 -0.015
C 0.075 2.588 0.850
C -0.932 3.171 -1.014
H -1.955 -1.940 2.072
C 0.711 -0.646 -0.125
H 0.526 0.385 -2.052
H 0.401 -1.380 -2.239
C 2.390 -0.585 -1.480
H 0.058 4.710 0.267
H 2.966 0.079 -2.119
H 0.599 2.514 1.784
H -1.928 0.219 -1.376
H -2.135 -3.990 0.796
H 0.878 0.522 2.343
C -1.786 -0.553 0.363
H -0.852 0.496 2.724
H 2.809 -0.544 0.749
C -0.068 0.029 2.128
H -2.521 0.114 0.836
H 2.188 0.966 0.029
H 0.673 -1.692 0.183
H 0.035 -1.009 2.433
N -1.076 1.853 -0.913
H -2.017 -3.026 -0.786
O -2.043 -0.672 -1.014
C 2.958 -1.925 -1.550
C 0.847 -0.577 -1.661
C -1.919 -1.911 0.991
H -1.355 3.687 -1.857
C -2.024 -3.040 0.294
SMILES: C=C[C@H](O)[C@@](C)([C@@H]1C[C@@H](C#N)C1)n1cccn1